Calculated reaction thermochemistry (gas phase, 298.15 K, ±0.03 eV):

| reaction | heat of reaction (eV) |
| --- | --- |
| C#CCNCCl + water (O) -> C#CCNCO + hydrogen chloride (Cl) | 0.201 |
| C#CCNCCl + chlorine (ClCl) -> C#CCNC(Cl)Cl + hydrogen chloride (Cl) | -1.135 |
| C#CCNCCl + methane (C) -> acetylene (C#C) + CCNCCl | 0.183 |
| C#CCNCCl + chlorine (ClCl) -> C#CC(Cl)NCCl + hydrogen chloride (Cl) | -1.188 |
| NCn1ncnn1 + chlorine (ClCl) -> NCn1nnc(Cl)n1 + hydrogen chloride (Cl) | -1.093 |
| NCn1ncnn1 + nitric acid (O[N+](=O)[O-]) -> NCn1nnc([N+](=O)[O-])n1 + water (O) | -0.810 |
| NCn1ncnn1 + chlorine (ClCl) -> NC(Cl)n1ncnn1 + hydrogen chloride (Cl) | -1.188 |
| C#CCOCNC(C)=O + chlorine (ClCl) -> C#CC(Cl)OCNC(C)=O + hydrogen chloride (Cl) | -1.218 |
| C#CCOCNC(C)=O + hydrogen ([H][H]) -> C=CCOCNC(C)=O | -1.886 |
| C#CCOCNC(C)=O + water (O) -> C#CCOCN + acetic acid (CC(=O)O) | 0.130 |
| C#CCOCNC(C)=O + chlorine (ClCl) -> C#CCOCNC(=O)CCl + hydrogen chloride (Cl) | -1.198 |
| C=CCOCC(C)=O + hydroxylamine (NO) -> C=CCOCC(C)=NO + water (O) | -0.505 |
| C=CCOCC(C)=O + bromine (BrBr) -> CC(=O)COCC(Br)CBr | -1.260 |
| C=CCOCC(C)=O + methylamine (CN) -> C=CCOCC(C)=NC + water (O) | -0.037 |
| C=CCOCC(C)=O + hydrogen bromide (Br) -> CC(=O)COCCCBr | -0.815 |
| CN(C)c1cnco1 + chlorine (ClCl) -> CN(CCl)c1cnco1 + hydrogen chloride (Cl) | -1.396 |
| CN(C)c1cnco1 + chlorine (ClCl) -> CN(C)c1ocnc1Cl + hydrogen chloride (Cl) | -1.073 |
| CN(C)c1cnco1 + chlorine (ClCl) -> CN(C)c1cnc(Cl)o1 + hydrogen chloride (Cl) | -1.127 |
| CN(C)c1cnco1 + nitric acid (O[N+](=O)[O-]) -> CN(C)c1cnc([N+](=O)[O-])o1 + water (O) | -0.944 |
| O=C(O)c1cnoc1 + nitric acid (O[N+](=O)[O-]) -> O=C(O)c1conc1[N+](=O)[O-] + water (O) | -0.702 |
| O=C(O)c1cnoc1 + methanol (CO) -> COC(=O)c1cnoc1 + water (O) | -0.233 |
| O=C(O)c1cnoc1 + methylamine (CN) -> CNC(=O)c1cnoc1 + water (O) | -0.265 |
| O=C(O)c1cnoc1 + nitric acid (O[N+](=O)[O-]) -> O=C(O)c1cnoc1[N+](=O)[O-] + water (O) | -0.674 |
| C1OCC2CCC2S1 + hydrogen ([H][H]) -> CCC1COCSC1 | -1.492 |
| C1OCC2CCC2S1 + chlorine (ClCl) -> ClC1OCSC2CCC12 + hydrogen chloride (Cl) | -1.345 |
| C1OCC2CCC2S1 + chlorine (ClCl) -> ClC1OCC2CCC2S1 + hydrogen chloride (Cl) | -1.332 |
| C1OCC2CCC2S1 + hydrogen peroxide (OO) -> O=S1COCC2CCC21 + water (O) | -2.125 |
| CC(O)(C#N)C(=O)O + water (O) -> CC(O)(C(N)=O)C(=O)O | -1.261 |
| CC(O)(C#N)C(=O)O + chlorine (ClCl) -> N#CC(O)(CCl)C(=O)O + hydrogen chloride (Cl) | -1.098 |
| CC(O)(C#N)C(=O)O + methylamine (CN) -> CNC(=O)C(C)(O)C#N + water (O) | -0.478 |
| CC(O)(C#N)C(=O)O -> CC(O)C#N + carbon dioxide (O=C=O) | -0.357 |